Calculated conformers of NC(=O)[C@@H]1N[C@@H]1[C@H](O)c1cncc(N)n1 (gas phase, atoms numbered as in the SMILES, hydrogens last, from a machine-learned potential, ±0.4 kJ/mol):

conformer: shape | relative energy (kJ/mol)
- 1: H16-N1-C2-O3 -7°; N1-C2-C4-N5 -29°; N5-C6-C7-O8 -142°; C6-C7-O8-H22 59°; C6-C7-C9-C10 116°; hydrogen bond O8-H···O3 2.12 Å | 0.00
- 2: H16-N1-C2-O3 166°; N1-C2-C4-N5 -170°; N5-C6-C7-O8 -162°; C6-C7-O8-H22 -91°; C6-C7-C9-C10 -92°; hydrogen bond N5-H···O3 2.27 Å; hydrogen bond O8-H···N15 2.13 Å | 1.85
- 3: H16-N1-C2-O3 165°; N1-C2-C4-N5 -170°; N5-C6-C7-O8 -155°; C6-C7-O8-H22 -102°; C6-C7-C9-C10 -78°; hydrogen bond N5-H···O3 2.26 Å; hydrogen bond O8-H···N15 2.02 Å | 1.86
- 4: H16-N1-C2-O3 167°; N1-C2-C4-N5 3°; N5-C6-C7-O8 -159°; C6-C7-O8-H22 -109°; C6-C7-C9-C10 -72°; hydrogen bond O8-H···N15 2.00 Å | 1.93
- 5: H16-N1-C2-O3 172°; N1-C2-C4-N5 117°; N5-C6-C7-O8 -150°; C6-C7-O8-H22 -113°; C6-C7-C9-C10 -68°; hydrogen bond N1-H···O8 2.04 Å; hydrogen bond O8-H···N15 1.98 Å | 7.60